Geometry of CN1CCCN[C@H]1C[C@H](O)C#Cc1nnns1, C10H15N5OS (calculated, isolated molecules, Å, at the energy minimum)

32
CN1CCCN[C@H]1C[C@H](O)C#Cc1nnns1 C10H15N5OS
H 3.02 -0.90 -0.11
H 0.29 0.47 2.68
H 2.95 2.10 0.43
N 1.49 -0.21 1.11
H 3.55 -0.12 1.37
H 1.27 -1.42 -1.39
H -0.44 0.51 -2.23
C -4.27 -0.86 0.44
H 2.03 0.48 3.01
C 1.92 1.34 -1.30
C -2.09 -1.16 -0.98
H 1.31 1.75 2.01
C -0.83 -1.29 -1.74
C 0.45 -0.05 0.10
C 2.83 -0.06 0.55
H 2.08 0.58 -2.06
N -6.40 -1.00 1.53
H 0.30 -2.17 -0.12
C 1.27 0.68 2.25
H 1.94 2.31 -1.80
H 3.99 1.26 -0.70
C -3.09 -1.01 -0.32
H -0.86 -2.24 -2.27
H -0.50 0.04 0.63
C 0.37 -1.30 -0.78
N 0.57 1.15 -0.75
N -5.69 0.01 1.88
O -0.72 -0.28 -2.72
S -5.60 -1.93 0.39
C 3.01 1.24 -0.24
N -4.48 0.12 1.29
H 0.32 1.96 -0.19

Rotational constants (GHz): 0.903, 0.180, 0.163